Calculated conformers (gas phase, atoms numbered as in the SMILES, hydrogens last, ±0.4 kJ/mol)

CCCC(=O)N(C)CC(N)=O:

conformer	shape	energy above the lowest (kJ/mol)
1	C1-C2-C3-C4 70°; C2-C3-C4-O5 16°; C3-C4-N6-C7 -12°; C4-N6-C8-C9 87°; N6-C8-C9-N10 -76°; hydrogen bond N10-H···O5 2.05 Å	0.0
2	C1-C2-C3-C4 -179°; C2-C3-C4-O5 8°; C3-C4-N6-C7 -11°; C4-N6-C8-C9 86°; N6-C8-C9-N10 -78°; hydrogen bond N10-H···O5 2.05 Å	0.8
3	C1-C2-C3-C4 -73°; C2-C3-C4-O5 -7°; C3-C4-N6-C7 -11°; C4-N6-C8-C9 85°; N6-C8-C9-N10 -77°; hydrogen bond N10-H···O5 2.07 Å	1.9

CCCC(=O)N(C)CCC:

conformer	shape	energy above the lowest (kJ/mol)
1	C1-C2-C3-C4 71°; C2-C3-C4-O5 12°; C3-C4-N6-C7 5°; C4-N6-C8-C9 -103°; N6-C8-C9-C10 60°	0.0
2	C1-C2-C3-C4 179°; C2-C3-C4-O5 -3°; C3-C4-N6-C7 179°; C4-N6-C8-C9 106°; N6-C8-C9-C10 -61°	1.0
3	C1-C2-C3-C4 71°; C2-C3-C4-O5 12°; C3-C4-N6-C7 -5°; C4-N6-C8-C9 86°; N6-C8-C9-C10 179°	1.1
4	C1-C2-C3-C4 -72°; C2-C3-C4-O5 -7°; C3-C4-N6-C7 -9°; C4-N6-C8-C9 86°; N6-C8-C9-C10 -180°	1.3
5	C1-C2-C3-C4 180°; C2-C3-C4-O5 0°; C3-C4-N6-C7 11°; C4-N6-C8-C9 -84°; N6-C8-C9-C10 180°	1.5

CCCC(=O)N(C)CCN:

conformer	shape	energy above the lowest (kJ/mol)
1	C1-C2-C3-C4 73°; C2-C3-C4-O5 5°; C3-C4-N6-C7 15°; C4-N6-C8-C9 -93°; N6-C8-C9-N10 48°	0.0
2	C1-C2-C3-C4 71°; C2-C3-C4-O5 9°; C3-C4-N6-C7 -180°; C4-N6-C8-C9 -99°; N6-C8-C9-N10 60°	0.7
3	C1-C2-C3-C4 -180°; C2-C3-C4-O5 3°; C3-C4-N6-C7 3°; C4-N6-C8-C9 103°; N6-C8-C9-N10 -61°	2.5
4	C1-C2-C3-C4 175°; C2-C3-C4-O5 -96°; C3-C4-N6-C7 -5°; C4-N6-C8-C9 98°; N6-C8-C9-N10 -58°	4.6
5	C1-C2-C3-C4 72°; C2-C3-C4-O5 9°; C3-C4-N6-C7 8°; C4-N6-C8-C9 -84°; N6-C8-C9-N10 180°	4.7

CCCC(=O)N(C)CCl:

conformer	shape	energy above the lowest (kJ/mol)
1	C1-C2-C3-C4 -179°; C2-C3-C4-O5 0°; C3-C4-N6-C7 -172°; C4-N6-C8-Cl9 -82°	0.0
2	C1-C2-C3-C4 73°; C2-C3-C4-O5 7°; C3-C4-N6-C7 172°; C4-N6-C8-Cl9 83°	0.1
3	C1-C2-C3-C4 72°; C2-C3-C4-O5 7°; C3-C4-N6-C7 -171°; C4-N6-C8-Cl9 -80°	0.2
4	C1-C2-C3-C4 -72°; C2-C3-C4-O5 -8°; C3-C4-N6-C7 15°; C4-N6-C8-Cl9 -90°	2.6
5	C1-C2-C3-C4 177°; C2-C3-C4-O5 -96°; C3-C4-N6-C7 174°; C4-N6-C8-Cl9 83°	3.3

CCCC(=O)N(C)CF:

conformer	shape	energy above the lowest (kJ/mol)
1	C1-C2-C3-C4 180°; C2-C3-C4-O5 2°; C3-C4-N6-C7 -174°; C4-N6-C8-F9 -83°	0.0
2	C1-C2-C3-C4 72°; C2-C3-C4-O5 9°; C3-C4-N6-C7 -173°; C4-N6-C8-F9 -82°	0.0
3	C1-C2-C3-C4 -72°; C2-C3-C4-O5 -9°; C3-C4-N6-C7 -174°; C4-N6-C8-F9 -82°	0.0
4	C1-C2-C3-C4 176°; C2-C3-C4-O5 -93°; C3-C4-N6-C7 -175°; C4-N6-C8-F9 -88°	2.8
5	C1-C2-C3-C4 55°; C2-C3-C4-O5 -99°; C3-C4-N6-C7 -175°; C4-N6-C8-F9 -89°	3.2

CCCC(=O)N(C)CN:

conformer	shape	energy above the lowest (kJ/mol)
1	C1-C2-C3-C4 -70°; C2-C3-C4-O5 -16°; C3-C4-N6-C7 7°; C4-N6-C8-N9 -75°; N6-C8-N9-H22 -57°	0.0
2	C1-C2-C3-C4 179°; C2-C3-C4-O5 -4°; C3-C4-N6-C7 4°; C4-N6-C8-N9 -73°; N6-C8-N9-H22 -58°	0.5
3	C1-C2-C3-C4 -176°; C2-C3-C4-O5 91°; C3-C4-N6-C7 13°; C4-N6-C8-N9 -72°; N6-C8-N9-H22 -57°	1.7
4	C1-C2-C3-C4 -72°; C2-C3-C4-O5 -10°; C3-C4-N6-C7 -176°; C4-N6-C8-N9 -89°; N6-C8-N9-H22 58°	2.0
5	C1-C2-C3-C4 -179°; C2-C3-C4-O5 3°; C3-C4-N6-C7 -176°; C4-N6-C8-N9 -88°; N6-C8-N9-H22 58°	2.4